**Calculated tautomeric equilibria (gas phase, 298.15 K, machine-learned potential, ±0.4 kcal/mol)**

tautomer A: tautomer B, ΔH (A to B) (kcal/mol), ΔG (A to B) (kcal/mol)
C=C(O)NCOCCF: CC(=O)NCOCCF, -23.9, -25.1
CC(O)=NCOCCF: CC(=O)NCOCCF, -11.6, -12.6